Computed isomers (isolated molecules, 298.15 K):

C7H9NO2 (±0.2 kcal/mol):

isomer: relative enthalpy (kcal/mol)
CC#C[C@H](C[C@@H]1CO1)N=O: 0.0
CC#C[C@H](C[C@H]1CO1)N=O: 0.3

C8H15BO4 (±0.6 kcal/mol):

C=C(C)C[C@H](C)OC(=O)CB(O)O: 0.0
CC(C)(C)C(=O)CCC(=O)B(O)O: 5.9

C9H18O4 (±0.6 kcal/mol):

CO[C@](O)(CCC(=O)O)C(C)(C)C: 0.0
CO[C@](O)(COC(C)=O)C(C)(C)C: 6.3